# Bond lengths and angles, computed (gas phase, atoms numbered as in the SMILES, hydrogens last)

## CN(C)CNCN(C)C

bond: length (Å)
C1-N2: 1.451
N2-C3: 1.454
N2-C4: 1.449
C4-N5: 1.449
N5-C6: 1.445
C6-N7: 1.451
N7-C8: 1.450
N7-C9: 1.452
C1-H10: 1.102
C1-H11: 1.089
C1-H12: 1.089
C3-H13: 1.089
C3-H14: 1.086
C3-H15: 1.102
C4-H16: 1.100
C4-H17: 1.099
N5-H18: 1.011
C6-H19: 1.102
C6-H20: 1.099
C8-H21: 1.089
C8-H22: 1.088
C8-H23: 1.102
C9-H24: 1.086
C9-H25: 1.102
C9-H26: 1.089

angle: value (degrees)
C1-N2-C3: 110.1
C1-N2-C4: 110.0
C3-N2-C4: 110.9
N2-C4-N5: 109.9
C4-N5-C6: 113.3
N5-C6-N7: 110.8
C6-N7-C8: 110.0
C6-N7-C9: 111.1
C8-N7-C9: 110.4

## CN(C)CNCO

bond: length (Å)
C1-N2: 1.454
N2-C3: 1.456
N2-C4: 1.473
C4-N5: 1.436
N5-C6: 1.439
C6-O7: 1.416
C1-H8: 1.089
C1-H9: 1.100
C1-H10: 1.088
C3-H11: 1.088
C3-H12: 1.100
C3-H13: 1.088
C4-H14: 1.091
C4-H15: 1.100
N5-H16: 1.010
C6-H17: 1.087
C6-H18: 1.094
O7-H19: 0.968

angle: value (degrees)
C1-N2-C3: 109.9
C1-N2-C4: 109.5
C3-N2-C4: 110.7
N2-C4-N5: 115.5
C4-N5-C6: 114.6
N5-C6-O7: 115.1

## CN(C)CNCS

bond: length (Å)
C1-N2: 1.453
N2-C3: 1.453
N2-C4: 1.465
C4-N5: 1.437
N5-C6: 1.436
C6-S7: 1.836
C1-H8: 1.088
C1-H9: 1.089
C1-H10: 1.101
C3-H11: 1.088
C3-H12: 1.089
C3-H13: 1.101
C4-H14: 1.091
C4-H15: 1.101
N5-H16: 1.009
C6-H17: 1.088
C6-H18: 1.088
S7-H19: 1.339

angle: value (degrees)
C1-N2-C3: 109.9
C1-N2-C4: 109.3
C3-N2-C4: 110.7
N2-C4-N5: 116.4
C4-N5-C6: 116.7
N5-C6-S7: 117.9

## CNCC(=O)OC

bond: length (Å)
C1-N2: 1.458
N2-C3: 1.441
C3-C4: 1.518
C4=O5: 1.204
C4-O6: 1.341
O6-C7: 1.433
C1-H8: 1.090
C1-H9: 1.087
C1-H10: 1.095
N2-H11: 1.012
C3-H12: 1.092
C3-H13: 1.090
C7-H14: 1.084
C7-H15: 1.087
C7-H16: 1.087

angle: value (degrees)
C1-N2-C3: 112.4
N2-C3-C4: 114.5
C3-C4-O5: 124.8
C3-C4-O6: 111.3
O5-C4-O6: 123.9
C4-O6-C7: 114.6

## CNCC(C)C

bond: length (Å)
C1-N2: 1.454
N2-C3: 1.454
C3-C4: 1.522
C4-C5: 1.523
C4-C6: 1.523
C1-H7: 1.088
C1-H8: 1.090
C1-H9: 1.098
N2-H10: 1.012
C3-H11: 1.095
C3-H12: 1.102
C4-H13: 1.096
C5-H14: 1.090
C5-H15: 1.087
C5-H16: 1.092
C6-H17: 1.089
C6-H18: 1.092
C6-H19: 1.090

angle: value (degrees)
C1-N2-C3: 112.0
N2-C3-C4: 112.2
C3-C4-C5: 111.3
C3-C4-C6: 109.9
C5-C4-C6: 110.9

## CNCC(F)(F)F

bond: length (Å)
C1-N2: 1.457
N2-C3: 1.439
C3-C4: 1.517
C4-F5: 1.340
C4-F6: 1.339
C4-F7: 1.339
C1-H8: 1.089
C1-H9: 1.092
C1-H10: 1.088
N2-H11: 1.010
C3-H12: 1.089
C3-H13: 1.090

angle: value (degrees)
C1-N2-C3: 116.1
N2-C3-C4: 116.3
C3-C4-F5: 111.4
C3-C4-F6: 112.8
C3-C4-F7: 110.8
F5-C4-F6: 107.0
F5-C4-F7: 107.4
F6-C4-F7: 107.1